# Isomers (computed, isolated molecules, 298.15 K, ±0.19 kcal/mol)

## C7H14O2Si

{"isomer": "COC(=O)[C@@H]1CC[C@@H]([SiH3])C1", "enthalpy_above_the_lowest_of_these_kcal_per_mol": 0.0}
{"isomer": "COC(=O)[C@@H]1CC[C@H]([SiH3])C1", "enthalpy_above_the_lowest_of_these_kcal_per_mol": 0.1}

## C4H10ClNOS

{"isomer": "C[S@@](=O)C[C@@H](N)CCl", "enthalpy_above_the_lowest_of_these_kcal_per_mol": 0.0}
{"isomer": "C[S@@](=O)C[C@H](N)CCl", "enthalpy_above_the_lowest_of_these_kcal_per_mol": 0.7}